Isomers, computed (isolated molecules, 298.15 K)

**C5H11F3NOP (±0.5 kcal/mol)**

isomer: relative enthalpy (kcal/mol)
- CP(C)[C@H](N)COC(F)(F)F: 5.2
- CP(C)[C@](N)(O)CC(F)(F)F: 0.0

**C16H15NO2 (±0.8 kcal/mol)**

- Nc1ccc(C#CO)cc1C[C@H](O)c1ccccc1: 60.1
- CC(=O)c1cc(/C=C/c2cccc(CO)c2)ccn1: 28.0
- Cc1c(C=O)cccc1[C@H](C)c1ccc(C=O)cn1: 24.2
- COC(=O)Cc1cccc(/C=C/c2cccnc2)c1: 23.1
- O=C(O[C@]12CCC[C@H]1N2)c1ccc2ccccc2c1: 22.2
- O=C(Oc1ccccc1)c1cc2c(cn1)CCCC2: 8.3
- CCC(=O)c1ccccc1C(=O)Nc1ccccc1: 5.2
- CC(=O)N[C@H](C(=O)c1ccccc1)c1ccccc1: 2.9
- CC(=O)Nc1ccccc1C(=O)Cc1ccccc1: 0.0

**C5H5F3O2 (±0.5 kcal/mol)**

- O=C[C@]1(C(F)F)CO[C@@H]1F: 27.3
- CCC(=O)C(=O)C(F)(F)F: 3.1
- O=CCCC(=O)C(F)(F)F: 0.0

**C18H17F3O3 (±0.3 kcal/mol)**

- O=C(O[C@@H]1CC[C@H](OC(F)(F)F)CC1)c1cccc2ccccc12: 0.0
- O=C(O[C@@H]1CC[C@@H](OC(F)(F)F)CC1)c1cccc2ccccc12: 0.0